Enthalpies of isomers of C14H14F2, computed (gas phase, 298.15 K, from a machine-learned potential, ±0.3 kcal/mol)

isomer: relative enthalpy (kcal/mol)
Cc1ccc([C@@H]2C=C[C@H](C(F)F)C=C2)cc1: 0.1
Cc1ccc([C@@H]2C=C[C@@H](C(F)F)C=C2)cc1: 0.0